Acidities (computed, gas phase, 298.15 K, from a machine-learned potential, ±0.02 eV)

C#CCNC(=O)CN(C)C

ion formed: atom; deprotonation enthalpy (eV)
C#CC[N-]C(=O)CN(C)C: N; 15.387
[C-]#CCNC(=O)CN(C)C: C; 16.107
C#CCNC(=O)[CH-]N(C)C: C; 16.278

CN(C)c1nc2ccc(N)cc2[nH]1

CN(C)c1nc2ccc(N)cc2[n-]1: N; 14.804
CN(C)c1nc2ccc([NH-])cc2[nH]1: N; 15.982

C1CC(C2CCN2)C1

C1CC(C2CC[N-]2)C1: N; 16.899

CC(=O)OCC(N)CN(C)C

[CH2-]C(=O)OCC(N)CN(C)C: C; 15.986
CC(=O)OCC([NH-])CN(C)C: N; 16.793

CC(=O)Oc1cccc(C(=O)NCCO)c1

CC(=O)Oc1cccc(C(=O)[N-]CCO)c1: N; 14.818
[CH2-]C(=O)Oc1cccc(C(=O)NCCO)c1: C; 15.292
CC(=O)Oc1cccc(C(=O)NCC[O-])c1: O; 15.483

C#Cc1coc(C(N)=O)n1

C#Cc1coc(C([NH-])=O)n1: N; 15.272
[C-]#Cc1coc(C(N)=O)n1: C; 15.777

CC(=O)NCn1ccc(B(O)O)c1

CC(=O)[N-]Cn1ccc(B(O)O)c1: N; 15.017
CC(=O)NCn1ccc(B([O-])O)c1: O; 15.487
[CH2-]C(=O)NCn1ccc(B(O)O)c1: C; 15.769

O=[N+]([O-])c1ccc2ccc(CO)nc2c1

O=[N+]([O-])c1ccc2ccc(C[O-])nc2c1: O; 15.608

C#CCOc1cccc(N)c1

C#CCOc1cccc([NH-])c1: N; 15.763
[C-]#CCOc1cccc(N)c1: C; 16.004